Molecules relaxed and distorted, computed positions (Å). Atoms in the order of the SMILES, hydrogens last

**C=C(CO/C=C\Oc1ccccc1)SC**

Relaxed:
atom x y z
C1 -1.288 -2.095 1.447
C2 -0.843 -1.010 2.082
C3 -1.650 0.244 2.273
O4 -2.903 0.220 1.598
C5 -2.941 0.389 0.256
C6 -2.011 0.768 -0.623
O7 -0.734 1.170 -0.307
C8 0.260 0.733 -1.151
C9 0.198 -0.493 -1.801
C10 1.270 -0.891 -2.595
C11 2.390 -0.081 -2.733
C12 2.436 1.144 -2.071
C13 1.371 1.557 -1.283
S14 0.710 -1.041 2.931
C15 1.687 0.101 1.925
H16 -0.669 -2.976 1.367
H17 -2.278 -2.112 1.012
H18 -1.900 0.341 3.327
H19 -1.072 1.117 1.976
H20 -3.931 0.196 -0.129
H21 -2.280 0.830 -1.669
H22 -0.663 -1.132 -1.667
H23 1.228 -1.845 -3.101
H24 3.219 -0.398 -3.348
H25 3.301 1.784 -2.175
H26 1.385 2.506 -0.766
H27 1.225 1.082 1.869
H28 2.649 0.191 2.425
H29 1.834 -0.300 0.926

0.380 eV higher:
atom x y z
C1 -1.288 -2.095 1.447
C2 -0.843 -1.010 2.082
C3 -1.650 0.244 2.273
O4 -2.898 0.203 1.733
C5 -2.941 0.389 0.256
C6 -2.011 0.768 -0.623
O7 -0.734 1.170 -0.307
C8 0.260 0.733 -1.151
C9 0.198 -0.493 -1.801
C10 1.270 -0.891 -2.595
C11 2.390 -0.081 -2.733
C12 2.436 1.144 -2.071
C13 1.371 1.557 -1.283
S14 0.710 -1.041 2.931
C15 1.687 0.101 1.925
H16 -0.669 -2.976 1.367
H17 -2.278 -2.112 1.012
H18 -1.900 0.341 3.327
H19 -1.072 1.117 1.976
H20 -3.931 0.196 -0.129
H21 -2.280 0.830 -1.669
H22 -0.663 -1.132 -1.667
H23 1.228 -1.845 -3.101
H24 3.219 -0.398 -3.348
H25 3.301 1.784 -2.175
H26 1.385 2.506 -0.766
H27 1.225 1.082 1.869
H28 2.649 0.191 2.425
H29 1.834 -0.300 0.926

**FC/C=C/[SiH3]**

1.786 eV higher:
atom x y z
F1 -0.327 2.330 0.874
C2 -1.227 1.773 0.160
C3 -0.651 0.434 -0.122
C4 0.602 -0.055 0.336
Si5 1.058 -1.748 -0.178
H6 -1.313 2.168 -0.777
H7 -2.209 1.648 0.677
H8 -1.281 -0.376 -0.964
H9 1.168 0.541 1.022
H10 1.358 -2.665 1.004
H11 2.464 -1.751 -0.774
H12 0.267 -2.399 -1.033

Relaxed:
atom x y z
F1 -0.314 2.434 0.928
C2 -1.159 1.721 0.102
C3 -0.615 0.364 -0.196
C4 0.543 -0.113 0.269
Si5 1.150 -1.812 -0.149
H6 -1.288 2.295 -0.817
H7 -2.127 1.646 0.601
H8 -1.246 -0.238 -0.843
H9 1.127 0.539 0.911
H10 1.328 -2.625 1.070
H11 2.449 -1.753 -0.849
H12 0.152 -2.459 -1.025

**CCCC(N)=O**

2.479 eV higher:
atom x y z
C1 1.889 0.195 -0.201
C2 0.911 -0.501 0.821
C3 -0.393 -0.786 0.315
C4 -1.313 0.539 0.204
N5 -2.023 0.623 -0.870
O6 -0.898 1.465 0.811
H7 1.483 1.263 -0.330
H8 2.195 -0.356 -1.207
H9 2.930 0.456 0.173
H10 0.693 0.120 1.697
H11 1.330 -1.370 1.074
H12 -0.379 -1.077 -0.641
H13 -1.058 -1.232 0.907
H14 -2.326 -0.130 -1.523
H15 -2.759 1.255 -0.881

Relaxed:
atom x y z
C1 1.864 0.174 -0.163
C2 0.928 -0.498 0.830
C3 -0.464 -0.713 0.254
C4 -1.202 0.594 0.041
N5 -2.090 0.600 -0.992
O6 -1.028 1.571 0.743
H7 1.487 1.157 -0.446
H8 1.967 -0.424 -1.070
H9 2.858 0.308 0.261
H10 0.838 0.115 1.725
H11 1.335 -1.463 1.133
H12 -0.409 -1.267 -0.686
H13 -1.073 -1.306 0.941
H14 -2.311 -0.240 -1.490
H15 -2.700 1.392 -1.081

**O=C(CB(O)O)NCCl**

Relaxed:
atom x y z
O1 1.450 -0.183 -1.375
C2 0.339 0.086 -0.972
C3 -0.772 -0.907 -0.857
B4 -0.779 -1.622 0.565
O5 0.026 -1.289 1.608
O6 -1.682 -2.623 0.738
N7 0.039 1.354 -0.500
C8 1.096 2.225 -0.156
Cl9 1.800 1.821 1.474
H10 -0.645 -1.667 -1.626
H11 -1.746 -0.439 -1.014
H12 0.663 -0.587 1.454
H13 -1.621 -3.004 1.617
H14 -0.833 1.474 -0.015
H15 0.755 3.249 -0.081
H16 1.908 2.113 -0.862

0.379 eV higher:
atom x y z
O1 1.450 -0.183 -1.375
C2 0.339 0.086 -0.972
C3 -0.772 -0.907 -0.857
B4 -0.779 -1.622 0.565
O5 0.026 -1.289 1.608
O6 -1.682 -2.623 0.738
N7 0.039 1.354 -0.500
C8 1.096 2.225 -0.156
Cl9 1.800 1.821 1.474
H10 -0.645 -1.667 -1.626
H11 -1.746 -0.439 -1.014
H12 0.663 -0.587 1.454
H13 -1.621 -3.004 1.617
H14 -0.833 1.474 -0.015
H15 0.797 3.126 -0.090
H16 1.908 2.113 -0.862

**C#C/C=C/C=C/C=C\C(C)(C)C**

3.954 eV higher:
atom x y z
C1 1.964 -4.011 -4.923
C2 1.543 -3.712 -3.793
C3 0.916 -3.471 -2.393
C4 0.704 -2.340 -1.966
C5 0.167 -2.097 -0.698
C6 0.082 -0.956 -0.040
C7 -0.517 -0.736 1.206
C8 -0.767 0.284 1.859
C9 -0.728 1.830 1.515
C10 0.772 2.211 1.034
C11 -1.010 2.837 2.670
C12 -1.543 2.110 0.257
H13 2.191 -4.055 -5.967
H14 0.789 -4.370 -1.954
H15 0.901 -1.514 -2.525
H16 0.121 -3.072 0.046
H17 0.239 -0.111 -0.735
H18 -0.727 -1.708 1.692
H19 -1.022 0.262 2.912
H20 1.144 1.476 0.382
H21 1.099 3.290 0.792
H22 1.571 1.909 2.024
H23 -0.782 3.821 2.291
H24 -0.384 2.527 3.464
H25 -2.079 2.698 2.932
H26 -2.557 1.935 0.433
H27 -1.460 3.051 -0.032
H28 -1.359 1.477 -0.729

Relaxed:
atom x y z
C1 1.906 -3.927 -4.917
C2 1.486 -3.729 -3.802
C3 0.993 -3.533 -2.483
C4 0.763 -2.315 -1.950
C5 0.264 -2.124 -0.612
C6 0.035 -0.908 -0.070
C7 -0.465 -0.738 1.276
C8 -0.726 0.411 1.929
C9 -0.573 1.843 1.451
C10 0.887 2.155 1.107
C11 -1.004 2.769 2.589
C12 -1.473 2.118 0.242
H13 2.273 -4.093 -5.899
H14 0.799 -4.420 -1.894
H15 0.960 -1.432 -2.547
H16 0.067 -3.013 -0.022
H17 0.238 -0.034 -0.675
H18 -0.648 -1.661 1.815
H19 -1.099 0.304 2.943
H20 1.253 1.548 0.283
H21 0.985 3.205 0.824
H22 1.530 1.974 1.968
H23 -0.909 3.812 2.288
H24 -0.386 2.612 3.473
H25 -2.044 2.588 2.864
H26 -2.515 1.912 0.485
H27 -1.392 3.166 -0.050
H28 -1.205 1.506 -0.617

**O=CCC(=O)/C=C/c1ccccc1**

6.175 eV higher:
atom x y z
O1 -0.246 3.566 -0.753
C2 1.048 3.365 -0.632
C3 1.719 2.460 -1.336
C4 2.514 1.448 -0.354
O5 3.509 1.479 -0.001
C6 1.653 0.316 -0.009
C7 0.231 0.171 -0.210
C8 -0.646 -0.866 0.039
C9 -1.938 -0.778 0.051
C10 -2.781 -1.687 0.461
C11 -2.371 -2.810 1.055
C12 -1.053 -3.117 1.255
C13 -0.077 -1.998 0.756
H14 1.484 4.043 0.151
H15 1.241 1.944 -2.248
H16 2.810 3.059 -1.883
H17 2.077 -0.376 0.685
H18 -0.147 1.097 -0.775
H19 -2.405 0.261 -0.411
H20 -3.962 -1.662 0.185
H21 -2.906 -3.732 1.379
H22 -0.478 -3.997 1.660
H23 1.017 -2.184 0.937

Relaxed:
atom x y z
O1 -0.212 3.555 -0.676
C2 0.982 3.438 -0.537
C3 1.832 2.488 -1.344
C4 2.439 1.426 -0.433
O5 3.590 1.532 -0.055
C6 1.603 0.300 0.008
C7 0.293 0.187 -0.269
C8 -0.591 -0.888 0.176
C9 -1.969 -0.742 -0.012
C10 -2.854 -1.729 0.404
C11 -2.370 -2.884 1.006
C12 -0.997 -3.046 1.190
C13 -0.116 -2.059 0.781
H14 1.524 4.031 0.218
H15 1.226 2.054 -2.135
H16 2.670 3.041 -1.766
H17 2.125 -0.423 0.621
H18 -0.190 0.964 -0.851
H19 -2.344 0.159 -0.481
H20 -3.916 -1.598 0.256
H21 -3.053 -3.656 1.327
H22 -0.618 -3.947 1.650
H23 0.946 -2.203 0.920

**N#Cc1ccc(-c2ccco2)cc1**

Relaxed:
atom x y z
N1 0.833 1.862 4.994
C2 0.656 1.464 3.921
C3 0.437 0.972 2.592
C4 0.945 1.671 1.497
C5 0.732 1.193 0.214
C6 0.010 0.014 0.006
C7 -0.215 -0.490 -1.339
C8 -0.874 -1.578 -1.830
C9 -0.740 -1.525 -3.251
C10 -0.015 -0.412 -3.517
O11 0.315 0.231 -2.367
C12 -0.498 -0.677 1.111
C13 -0.287 -0.205 2.394
H14 1.503 2.582 1.655
H15 1.125 1.731 -0.636
H16 -1.391 -2.326 -1.256
H17 -1.133 -2.218 -3.973
H18 0.336 0.041 -4.425
H19 -1.058 -1.589 0.964
H20 -0.679 -0.742 3.246

3.164 eV higher:
atom x y z
N1 0.875 1.869 5.084
C2 0.652 1.437 3.885
C3 0.379 0.978 2.596
C4 0.863 1.690 1.429
C5 0.715 1.168 0.265
C6 -0.001 0.051 0.002
C7 -0.196 -0.589 -1.279
C8 -0.898 -1.482 -1.804
C9 -0.771 -1.434 -3.273
C10 -0.024 -0.438 -3.421
O11 0.295 0.185 -2.403
C12 -0.471 -0.614 1.154
C13 -0.281 -0.224 2.368
H14 1.452 2.614 1.716
H15 1.116 1.713 -0.573
H16 -1.394 -2.354 -1.298
H17 -1.091 -2.212 -3.943
H18 0.375 0.076 -4.400
H19 -1.006 -1.567 0.954
H20 -0.677 -0.715 3.249

**CC([SiH3])=S**

1.001 eV higher:
atom x y z
C1 0.033 -0.953 -1.132
C2 0.533 0.215 -0.338
Si3 -0.346 0.747 1.246
S4 1.828 1.091 -0.780
H5 0.826 -1.173 -2.280
H6 -1.004 -0.782 -1.428
H7 0.031 -1.851 -0.509
H8 0.611 0.694 2.363
H9 -0.849 2.119 1.066
H10 -1.481 -0.159 1.526

Relaxed:
atom x y z
C1 0.033 -0.953 -1.132
C2 0.533 0.215 -0.338
Si3 -0.346 0.747 1.246
S4 1.828 1.091 -0.780
H5 0.643 -1.122 -2.015
H6 -1.004 -0.782 -1.428
H7 0.031 -1.851 -0.509
H8 0.611 0.694 2.363
H9 -0.849 2.119 1.066
H10 -1.481 -0.159 1.526